Computed bonds broken and formed (isolated molecules, 298.15 K, bond dissociation enthalpies in kJ/mol, ±1.9 kJ/mol)

CC(C)(Br)CO + hydrogen sulfide, S -> CC(C)(S)Br + methanol, CO: ΔH 46 kJ/mol
  broken: C-C in CC(C)(Br)CO 363, S-H in hydrogen sulfide, S 380
  formed: C-S in CC(C)(S)Br 295, C-H in methanol, CO 402

CC(C)(Br)C[N+](=O)[O-] + hydrogen, [H][H] -> nitromethane, C[N+](=O)[O-] + CC(C)Br: ΔH -32 kJ/mol
  broken: C-C in CC(C)(Br)C[N+](=O)[O-] 363, H-H in hydrogen, [H][H] 435
  formed: C-H in nitromethane, C[N+](=O)[O-] 423, C-H in CC(C)Br 407

CC(C)(C#N)CC(=O)O + hydrogen chloride, Cl -> O=C(O)Cl + CC(C)(C)C#N: ΔH 34 kJ/mol
  broken: C-C in CC(C)(C#N)CC(=O)O 388, Cl-H in hydrogen chloride, Cl 431
  formed: C-Cl in O=C(O)Cl 352, C-H in CC(C)(C)C#N 433

CC(C)(C#N)CF + water, O -> CC(C)(O)CF + hydrogen cyanide, C#N: ΔH 51 kJ/mol
  broken: C-C in CC(C)(C#N)CF 489, O-H in water, O 496
  formed: C-O in CC(C)(O)CF 406, C-H in hydrogen cyanide, C#N 528

CC(C)(C)C(=O)O + hydrogen peroxide, OO -> methanol, CO + CC(C)(O)C(=O)O: ΔH -211 kJ/mol
  broken: C-C in CC(C)(C)C(=O)O 334, O-O in hydrogen peroxide, OO 210
  formed: C-O in methanol, CO 384, C-O in CC(C)(O)C(=O)O 371